Distorted molecules, calculated positions (Å) and forces (kJ/mol/Å, ±0.9). Atoms in the order of the SMILES, hydrogens last

C=C/C=C/OCC(=C)CC(=O)O

Energy above the relaxed shape: 36.9 kJ/mol

24
positions, forces
C -0.838 0.164 -4.646 -29.3 96.7 -42.0
C -0.798 0.945 -3.544 39.0 -39.4 23.2
C -0.667 0.424 -2.172 -55.4 191.8 82.6
C -0.666 1.275 -1.073 24.7 -1.1 -482.6
O -0.584 0.982 0.174 8.0 -48.6 245.0
C -0.561 -0.391 0.474 78.6 -140.1 53.3
C -0.374 -0.557 1.954 -6.2 41.6 51.7
C -1.228 -1.254 2.712 -11.7 27.1 -249.3
C 0.804 0.164 2.569 -10.5 -29.5 63.0
C 2.136 -0.420 2.159 -6.7 207.1 66.5
O 2.309 -1.307 1.404 22.6 -178.0 -117.0
O 3.161 0.275 2.714 52.3 -35.1 4.6
H -0.937 0.614 -5.654 12.5 -30.5 81.4
H -0.840 -0.910 -4.604 7.3 -20.5 14.9
H -0.802 2.030 -3.664 -5.5 -22.7 4.3
H -0.714 -0.627 -2.048 10.3 -77.1 8.7
H -0.634 2.345 -1.279 -13.3 -14.1 25.0
H -1.472 -0.900 0.162 -19.0 18.8 -13.5
H 0.295 -0.911 -0.017 -43.6 58.3 0.6
H -1.096 -1.350 3.728 25.7 -26.6 196.6
H -2.071 -1.743 2.238 -2.1 3.1 17.9
H 0.773 1.232 2.343 17.0 -11.4 -14.1
H 0.786 0.096 3.670 -18.0 0.4 -35.3
H 3.997 -0.152 2.425 -76.6 30.1 14.7

NCC[C@@](N)(O)CCl

Energy above the relaxed shape: 337.8 kJ/mol

19
positions, forces
N 0.955 1.951 -0.761 -745.6 -100.2 16.7
C 0.764 1.435 0.567 587.6 53.8 152.7
C -0.380 0.620 0.639 -408.8 -492.2 540.8
C -0.477 -0.786 -0.159 -612.4 351.1 -29.7
N -1.819 -1.493 0.243 307.8 313.5 220.5
O -0.737 -0.349 -1.507 296.1 160.4 44.4
C 0.761 -1.434 0.042 -93.7 -606.6 112.5
Cl 0.625 -3.106 -0.983 18.2 103.5 85.1
H 1.701 2.464 -0.920 424.8 288.7 -57.9
H 0.069 2.572 -0.838 208.2 -89.2 -70.9
H 1.759 0.754 0.702 -209.9 146.2 34.7
H 0.766 2.217 1.433 6.4 -112.9 -145.7
H -0.364 0.101 1.914 -11.1 168.2 -330.3
H -1.373 1.161 0.670 101.0 -56.5 -53.9
H -1.986 -2.288 -0.272 -26.1 -171.4 -155.2
H -2.588 -0.814 0.214 75.2 -51.0 -36.0
H -0.036 0.416 -1.493 -161.8 -144.6 -129.0
H 0.939 -1.841 1.063 -7.0 69.9 -77.5
H 1.560 -1.077 -0.451 251.0 169.2 -121.5